Computed vibrations (gas phase, harmonic)

**COC(CF)(Cc1ccc(Cl)cc1)OC, C11H14ClFO2**

Harmonic vibrations (cm^-1): 31, 48, 68, 96, 111, 124, 142, 175, 188, 200, 222, 279, 291, 328, 335, 364, 395, 417, 429, 466, 506, 548, 642, 651, 689, 729, 773, 836, 842, 858, 873, 937, 966, 984, 1037, 1046, 1088, 1101, 1112, 1119, 1124, 1172, 1183, 1187, 1199, 1205, 1222, 1228, 1242, 1282, 1312, 1328, 1346, 1363, 1432, 1441, 1469, 1478, 1482, 1502, 1509, 1514, 1520, 1526, 1532, 1621, 1647, 3029, 3029, 3067, 3076, 3099, 3102, 3125, 3142, 3146, 3148, 3188, 3195, 3212, 3213
Zero-point energy: 615.4 kJ/mol
Entropy at 298.15 K (vibrations below 60 cm^-1 counted as 60): 520.5 J/(mol K)
Rotational constants (GHz): 1.161, 0.255, 0.240

**CP(C)C(=O)CB(O)O, C4H10BO3P**

Harmonic vibrations (cm^-1): 31, 53, 87, 137, 150, 168, 194, 235, 248, 293, 345, 422, 438, 489, 565, 613, 686, 740, 754, 774, 811, 835, 870, 888, 922, 971, 1036, 1038, 1112, 1128, 1270, 1320, 1334, 1382, 1431, 1461, 1464, 1465, 1478, 1480, 1683, 3020, 3038, 3043, 3104, 3125, 3132, 3140, 3146, 3686, 3848
Zero-point energy: 389.3 kJ/mol
Entropy at 298.15 K (vibrations below 60 cm^-1 counted as 60): 442.3 J/(mol K)
Rotational constants (GHz): 2.754, 0.709, 0.603